# Computed bond strengths (gas phase, 298.15 K, some bonds left out, machine-learned potential, ±0.02 eV)

## CP(C)CC(=O)C(=O)O

bond	radicals formed	bond dissociation enthalpy (eV)
C-O	CP(C)CC(=O)[C]=O + [OH] (hydroxyl radical)	4.697
C-H	[CH2]P(C)CC(=O)C(=O)O + [H] (hydrogen atom)	4.248
C-H	CP(C)[CH]C(=O)C(=O)O + [H] (hydrogen atom)	3.731
C-C	[CH2]P(C)C + O=[C]C(=O)O	3.692
C-C	CP(C)C[C]=O + O=[C]O	3.547
C-P	[CH3] (methyl radical) + C[P]CC(=O)C(=O)O	3.257
C-P	C[P]C + [CH2]C(=O)C(=O)O	2.951

## N#CCC(=O)C(=O)O

bond	radicals formed	bond dissociation enthalpy (eV)
C-C	[C]#N + [CH2]C(=O)C(=O)O	4.690
C-O	N#CCC(=O)[C]=O + [OH] (hydroxyl radical)	4.652
C-H	N#C[CH]C(=O)C(=O)O + [H] (hydrogen atom)	3.859
C-C	N#CC[C]=O + O=[C]O	3.503
C-C	[CH2]C#N + O=[C]C(=O)O	3.299